## Computed deprotonation enthalpies of NCc1ccncc1O (isolated molecules, 298.15 K, ±0.02 eV)

ion formed	atom	deprotonation enthalpy (eV)
NCc1ccncc1[O-]	O	14.831